Calculated conformers of O=C(NC(F)(F)F)[C@@H]1O[C@@]1(F)C(=O)OC(F)(F)C[C@@H](O)/C=N\O (isolated molecules, atoms numbered as in the SMILES, hydrogens last, from a machine-learned potential, ±0.004 eV)

conformer	shape	ΔE (eV)
1	O1-C2-N3-C4 -4°; C2-N3-C4-F5 63°; O1-C2-C8-O9 -174°; O9-C10-C12-O13 121°; C10-C12-O14-C15 172°; hydrogen bond O20-H···O23 2.10 Å	0.000
2	O1-C2-N3-C4 -5°; C2-N3-C4-F5 -58°; O1-C2-C8-O9 -177°; O9-C10-C12-O13 -139°; C10-C12-O14-C15 -172°; hydrogen bond O20-H···O23 2.08 Å	0.004
3	O1-C2-N3-C4 -5°; C2-N3-C4-F5 -178°; O1-C2-C8-O9 -177°; O9-C10-C12-O13 67°; C10-C12-O14-C15 169°	0.030
4	O1-C2-N3-C4 -6°; C2-N3-C4-F5 62°; O1-C2-C8-O9 -180°; O9-C10-C12-O13 -151°; C10-C12-O14-C15 164°	0.043
5	O1-C2-N3-C4 -3°; C2-N3-C4-F5 -179°; O1-C2-C8-O9 -178°; O9-C10-C12-O13 45°; C10-C12-O14-C15 -178°; hydrogen bond O20-H···O23 1.97 Å	0.045